Enthalpies of homolysis, calculated (isolated molecules, 298.15 K, from a machine-learned potential, ±0.5 kcal/mol)

**CCCS(=O)(=O)NCN**

{"bond": "C-S", "radicals_formed": "[CH2]CC + NCN[S](=O)=O", "enthalpy_of_homolysis_kcal_per_mol": 75.2}
{"bond": "N-S", "radicals_formed": "CCC[S](=O)=O + [NH]CN", "enthalpy_of_homolysis_kcal_per_mol": 75.3}
{"bond": "C-N", "radicals_formed": "CCCS([NH])(=O)=O + [CH2]N", "enthalpy_of_homolysis_kcal_per_mol": 85.4}
{"bond": "C-N", "radicals_formed": "[CH2]NS(=O)(=O)CCC + [NH2]", "enthalpy_of_homolysis_kcal_per_mol": 85.4}
{"bond": "C-C", "radicals_formed": "[CH3] + [CH2]CS(=O)(=O)NCN", "enthalpy_of_homolysis_kcal_per_mol": 90.0}
{"bond": "C-C", "radicals_formed": "[CH2]C + [CH2]S(=O)(=O)NCN", "enthalpy_of_homolysis_kcal_per_mol": 93.7}
{"bond": "C-H", "radicals_formed": "CCCS(=O)(=O)N[CH]N + [H]", "enthalpy_of_homolysis_kcal_per_mol": 94.2}
{"bond": "C-H", "radicals_formed": "C[CH]CS(=O)(=O)NCN + [H]", "enthalpy_of_homolysis_kcal_per_mol": 97.8}
{"bond": "C-H", "radicals_formed": "CC[CH]S(=O)(=O)NCN + [H]", "enthalpy_of_homolysis_kcal_per_mol": 100.2}
{"bond": "C-H", "radicals_formed": "[CH2]CCS(=O)(=O)NCN + [H]", "enthalpy_of_homolysis_kcal_per_mol": 102.1}
{"bond": "N-H", "radicals_formed": "CCCS(=O)(=O)[N]CN + [H]", "enthalpy_of_homolysis_kcal_per_mol": 102.5}
{"bond": "N-H", "radicals_formed": "CCCS(=O)(=O)NC[NH] + [H]", "enthalpy_of_homolysis_kcal_per_mol": 103.5}

**CCCS(=O)(=O)NCN(C)C**

{"bond": "C-S", "radicals_formed": "[CH2]CC + CN(C)CN[S](=O)=O", "enthalpy_of_homolysis_kcal_per_mol": 74.4}
{"bond": "N-S", "radicals_formed": "CCC[S](=O)=O + CN(C)C[NH]", "enthalpy_of_homolysis_kcal_per_mol": 74.5}
{"bond": "C-N", "radicals_formed": "[CH2]NS(=O)(=O)CCC + C[N]C", "enthalpy_of_homolysis_kcal_per_mol": 77.2}
{"bond": "C-N", "radicals_formed": "CCCS(=O)(=O)NC[N]C + [CH3]", "enthalpy_of_homolysis_kcal_per_mol": 80.5}
{"bond": "C-N", "radicals_formed": "CCCS([NH])(=O)=O + [CH2]N(C)C", "enthalpy_of_homolysis_kcal_per_mol": 82.3}
{"bond": "C-C", "radicals_formed": "[CH3] + [CH2]CS(=O)(=O)NCN(C)C", "enthalpy_of_homolysis_kcal_per_mol": 88.4}
{"bond": "C-C", "radicals_formed": "[CH2]C + [CH2]S(=O)(=O)NCN(C)C", "enthalpy_of_homolysis_kcal_per_mol": 91.5}
{"bond": "C-H", "radicals_formed": "CCCS(=O)(=O)N[CH]N(C)C + [H]", "enthalpy_of_homolysis_kcal_per_mol": 91.5}
{"bond": "C-H", "radicals_formed": "[CH2]N(C)CNS(=O)(=O)CCC + [H]", "enthalpy_of_homolysis_kcal_per_mol": 94.0}
{"bond": "C-H", "radicals_formed": "C[CH]CS(=O)(=O)NCN(C)C + [H]", "enthalpy_of_homolysis_kcal_per_mol": 96.7}
{"bond": "C-H", "radicals_formed": "CC[CH]S(=O)(=O)NCN(C)C + [H]", "enthalpy_of_homolysis_kcal_per_mol": 99.3}
{"bond": "N-H", "radicals_formed": "CCCS(=O)(=O)[N]CN(C)C + [H]", "enthalpy_of_homolysis_kcal_per_mol": 100.7}
{"bond": "C-H", "radicals_formed": "[CH2]CCS(=O)(=O)NCN(C)C + [H]", "enthalpy_of_homolysis_kcal_per_mol": 101.8}

**CCCS(=O)(=O)NCS**

{"bond": "C-S", "radicals_formed": "[CH2]NS(=O)(=O)CCC + [SH]", "enthalpy_of_homolysis_kcal_per_mol": 70.3}
{"bond": "N-S", "radicals_formed": "CCC[S](=O)=O + [NH]CS", "enthalpy_of_homolysis_kcal_per_mol": 73.8}
{"bond": "C-S", "radicals_formed": "[CH2]CC + O=[S](=O)NCS", "enthalpy_of_homolysis_kcal_per_mol": 76.3}
{"bond": "C-N", "radicals_formed": "CCCS([NH])(=O)=O + [CH2]S", "enthalpy_of_homolysis_kcal_per_mol": 82.3}
{"bond": "S-H", "radicals_formed": "CCCS(=O)(=O)NC[S] + [H]", "enthalpy_of_homolysis_kcal_per_mol": 88.9}
{"bond": "C-C", "radicals_formed": "[CH3] + [CH2]CS(=O)(=O)NCS", "enthalpy_of_homolysis_kcal_per_mol": 89.9}
{"bond": "C-C", "radicals_formed": "[CH2]C + [CH2]S(=O)(=O)NCS", "enthalpy_of_homolysis_kcal_per_mol": 92.0}
{"bond": "C-H", "radicals_formed": "CCCS(=O)(=O)N[CH]S + [H]", "enthalpy_of_homolysis_kcal_per_mol": 93.6}
{"bond": "C-H", "radicals_formed": "C[CH]CS(=O)(=O)NCS + [H]", "enthalpy_of_homolysis_kcal_per_mol": 98.0}
{"bond": "C-H", "radicals_formed": "CC[CH]S(=O)(=O)NCS + [H]", "enthalpy_of_homolysis_kcal_per_mol": 99.8}
{"bond": "N-H", "radicals_formed": "CCCS(=O)(=O)[N]CS + [H]", "enthalpy_of_homolysis_kcal_per_mol": 100.2}
{"bond": "C-H", "radicals_formed": "[CH2]CCS(=O)(=O)NCS + [H]", "enthalpy_of_homolysis_kcal_per_mol": 101.9}

**CCCS(=O)(=O)NC[N+](=O)[O-]**

{"bond": "C-N", "radicals_formed": "[CH2]NS(=O)(=O)CCC + O=[N+][O-]", "enthalpy_of_homolysis_kcal_per_mol": 57.5}
{"bond": "N-S", "radicals_formed": "CCC[S](=O)=O + [NH]C[N+](=O)[O-]", "enthalpy_of_homolysis_kcal_per_mol": 74.0}
{"bond": "C-S", "radicals_formed": "[CH2]CC + O=[N+]([O-])CN[S](=O)=O", "enthalpy_of_homolysis_kcal_per_mol": 77.3}
{"bond": "C-C", "radicals_formed": "[CH3] + [CH2]CS(=O)(=O)NC[N+](=O)[O-]", "enthalpy_of_homolysis_kcal_per_mol": 89.5}
{"bond": "C-N", "radicals_formed": "CCCS([NH])(=O)=O + [CH2][N+](=O)[O-]", "enthalpy_of_homolysis_kcal_per_mol": 89.5}
{"bond": "C-H", "radicals_formed": "CCCS(=O)(=O)N[CH][N+](=O)[O-] + [H]", "enthalpy_of_homolysis_kcal_per_mol": 90.5}
{"bond": "C-C", "radicals_formed": "[CH2]C + [CH2]S(=O)(=O)NC[N+](=O)[O-]", "enthalpy_of_homolysis_kcal_per_mol": 92.8}
{"bond": "C-H", "radicals_formed": "C[CH]CS(=O)(=O)NC[N+](=O)[O-] + [H]", "enthalpy_of_homolysis_kcal_per_mol": 98.8}
{"bond": "C-H", "radicals_formed": "CC[CH]S(=O)(=O)NC[N+](=O)[O-] + [H]", "enthalpy_of_homolysis_kcal_per_mol": 99.9}
{"bond": "C-H", "radicals_formed": "[CH2]CCS(=O)(=O)NC[N+](=O)[O-] + [H]", "enthalpy_of_homolysis_kcal_per_mol": 102.2}
{"bond": "N-H", "radicals_formed": "CCCS(=O)(=O)[N]C[N+](=O)[O-] + [H]", "enthalpy_of_homolysis_kcal_per_mol": 105.9}

**CCCS(=O)(=O)NCc1ccccc1**

{"bond": "C-S", "radicals_formed": "[CH2]CC + O=[S](=O)NCc1ccccc1", "enthalpy_of_homolysis_kcal_per_mol": 76.0}
{"bond": "N-S", "radicals_formed": "CCC[S](=O)=O + [NH]Cc1ccccc1", "enthalpy_of_homolysis_kcal_per_mol": 76.3}
{"bond": "C-N", "radicals_formed": "CCCS([NH])(=O)=O + [CH2]c1ccccc1", "enthalpy_of_homolysis_kcal_per_mol": 77.4}
{"bond": "C-H", "radicals_formed": "CCCS(=O)(=O)N[CH]c1ccccc1 + [H]", "enthalpy_of_homolysis_kcal_per_mol": 84.9}
{"bond": "C-C", "radicals_formed": "[CH3] + [CH2]CS(=O)(=O)NCc1ccccc1", "enthalpy_of_homolysis_kcal_per_mol": 90.0}
{"bond": "C-C", "radicals_formed": "[CH2]C + [CH2]S(=O)(=O)NCc1ccccc1", "enthalpy_of_homolysis_kcal_per_mol": 92.9}
{"bond": "C-H", "radicals_formed": "C[CH]CS(=O)(=O)NCc1ccccc1 + [H]", "enthalpy_of_homolysis_kcal_per_mol": 98.1}
{"bond": "C-C", "radicals_formed": "[CH2]NS(=O)(=O)CCC + [c]1ccccc1", "enthalpy_of_homolysis_kcal_per_mol": 99.3}
{"bond": "C-H", "radicals_formed": "CC[CH]S(=O)(=O)NCc1ccccc1 + [H]", "enthalpy_of_homolysis_kcal_per_mol": 100.4}
{"bond": "C-H", "radicals_formed": "[CH2]CCS(=O)(=O)NCc1ccccc1 + [H]", "enthalpy_of_homolysis_kcal_per_mol": 101.8}
{"bond": "N-H", "radicals_formed": "CCCS(=O)(=O)[N]Cc1ccccc1 + [H]", "enthalpy_of_homolysis_kcal_per_mol": 102.1}
{"bond": "C-H", "radicals_formed": "CCCS(=O)(=O)NCc1c[c]ccc1 + [H]", "enthalpy_of_homolysis_kcal_per_mol": 112.7}
{"bond": "C-H", "radicals_formed": "CCCS(=O)(=O)NCc1cc[c]cc1 + [H]", "enthalpy_of_homolysis_kcal_per_mol": 113.0}
{"bond": "C-H", "radicals_formed": "CCCS(=O)(=O)NCc1[c]cccc1 + [H]", "enthalpy_of_homolysis_kcal_per_mol": 113.0}

**CCNS(=O)(=O)CC**

{"bond": "C-S", "radicals_formed": "CCN[S](=O)=O + [CH2]C", "enthalpy_of_homolysis_kcal_per_mol": 74.2}
{"bond": "N-S", "radicals_formed": "CC[NH] + CC[S](=O)=O", "enthalpy_of_homolysis_kcal_per_mol": 74.7}
{"bond": "C-C", "radicals_formed": "[CH3] + [CH2]NS(=O)(=O)CC", "enthalpy_of_homolysis_kcal_per_mol": 85.5}
{"bond": "C-N", "radicals_formed": "[CH2]C + CCS([NH])(=O)=O", "enthalpy_of_homolysis_kcal_per_mol": 88.1}
{"bond": "C-C", "radicals_formed": "[CH2]S(=O)(=O)NCC + [CH3]", "enthalpy_of_homolysis_kcal_per_mol": 93.0}
{"bond": "C-H", "radicals_formed": "C[CH]NS(=O)(=O)CC + [H]", "enthalpy_of_homolysis_kcal_per_mol": 94.3}
{"bond": "N-H", "radicals_formed": "CC[N]S(=O)(=O)CC + [H]", "enthalpy_of_homolysis_kcal_per_mol": 99.8}
{"bond": "C-H", "radicals_formed": "C[CH]S(=O)(=O)NCC + [H]", "enthalpy_of_homolysis_kcal_per_mol": 100.1}
{"bond": "C-H", "radicals_formed": "[CH2]CS(=O)(=O)NCC + [H]", "enthalpy_of_homolysis_kcal_per_mol": 101.5}
{"bond": "C-H", "radicals_formed": "[CH2]CNS(=O)(=O)CC + [H]", "enthalpy_of_homolysis_kcal_per_mol": 102.4}

**CCNS(=O)(=O)CC#N**

{"bond": "C-S", "radicals_formed": "CCN[S](=O)=O + [CH2]C#N", "enthalpy_of_homolysis_kcal_per_mol": 62.3}
{"bond": "N-S", "radicals_formed": "CC[NH] + N#CC[S](=O)=O", "enthalpy_of_homolysis_kcal_per_mol": 78.0}
{"bond": "C-C", "radicals_formed": "[CH3] + [CH2]NS(=O)(=O)CC#N", "enthalpy_of_homolysis_kcal_per_mol": 86.1}
{"bond": "C-N", "radicals_formed": "[CH2]C + N#CCS([NH])(=O)=O", "enthalpy_of_homolysis_kcal_per_mol": 91.5}
{"bond": "C-H", "radicals_formed": "C[CH]NS(=O)(=O)CC#N + [H]", "enthalpy_of_homolysis_kcal_per_mol": 94.4}
{"bond": "C-H", "radicals_formed": "CCNS(=O)(=O)[CH]C#N + [H]", "enthalpy_of_homolysis_kcal_per_mol": 95.5}
{"bond": "N-H", "radicals_formed": "CC[N]S(=O)(=O)CC#N + [H]", "enthalpy_of_homolysis_kcal_per_mol": 101.9}
{"bond": "C-H", "radicals_formed": "[CH2]CNS(=O)(=O)CC#N + [H]", "enthalpy_of_homolysis_kcal_per_mol": 102.4}
{"bond": "C-C", "radicals_formed": "[CH2]S(=O)(=O)NCC + [C]#N", "enthalpy_of_homolysis_kcal_per_mol": 118.1}

**CCNS(=O)(=O)CC(=O)OC**

{"bond": "C-S", "radicals_formed": "CCN[S](=O)=O + [CH2]C(=O)OC", "enthalpy_of_homolysis_kcal_per_mol": 68.6}
{"bond": "N-S", "radicals_formed": "CC[NH] + COC(=O)C[S](=O)=O", "enthalpy_of_homolysis_kcal_per_mol": 77.7}
{"bond": "C-C", "radicals_formed": "[CH3] + [CH2]NS(=O)(=O)CC(=O)OC", "enthalpy_of_homolysis_kcal_per_mol": 85.8}
{"bond": "C-O", "radicals_formed": "CCNS(=O)(=O)CC([O])=O + [CH3]", "enthalpy_of_homolysis_kcal_per_mol": 90.8}
{"bond": "C-N", "radicals_formed": "[CH2]C + COC(=O)CS([NH])(=O)=O", "enthalpy_of_homolysis_kcal_per_mol": 91.8}
{"bond": "C-H", "radicals_formed": "C[CH]NS(=O)(=O)CC(=O)OC + [H]", "enthalpy_of_homolysis_kcal_per_mol": 94.2}
{"bond": "C-C", "radicals_formed": "[CH2]S(=O)(=O)NCC + CO[C]=O", "enthalpy_of_homolysis_kcal_per_mol": 94.5}
{"bond": "C-H", "radicals_formed": "CCNS(=O)(=O)[CH]C(=O)OC + [H]", "enthalpy_of_homolysis_kcal_per_mol": 98.8}
{"bond": "C-H", "radicals_formed": "[CH2]OC(=O)CS(=O)(=O)NCC + [H]", "enthalpy_of_homolysis_kcal_per_mol": 100.3}
{"bond": "C-O", "radicals_formed": "CCNS(=O)(=O)C[C]=O + C[O]", "enthalpy_of_homolysis_kcal_per_mol": 102.1}
{"bond": "C-H", "radicals_formed": "[CH2]CNS(=O)(=O)CC(=O)OC + [H]", "enthalpy_of_homolysis_kcal_per_mol": 102.1}
{"bond": "N-H", "radicals_formed": "CC[N]S(=O)(=O)CC(=O)OC + [H]", "enthalpy_of_homolysis_kcal_per_mol": 103.9}